## Geometry (computed, isolated molecules, Å, at the energy minimum)

22
C7H12O3
H -3.296 -2.426 1.827
H -0.566 3.367 -1.790
H 2.218 -0.104 -1.263
H 0.655 3.433 -3.052
H 0.947 4.248 -1.490
H -0.287 -0.654 2.555
O 0.751 1.062 -2.153
H 1.216 -0.855 -2.529
H 0.242 -2.298 2.199
C 0.283 -0.734 -0.603
O -1.495 -1.709 1.261
H -1.921 -3.135 2.702
O 1.833 2.074 -0.456
C 1.117 2.132 -1.423
C 0.506 3.385 -1.976
C -2.330 -2.214 2.276
H 1.662 -0.600 0.964
C 1.208 -0.214 -1.651
C -0.216 -1.403 1.755
H -0.726 -0.988 -0.901
H -2.460 -1.484 3.081
C 0.658 -0.883 0.665
SMILES: COC/C=C/COC(C)=O

11
C3H5NS2
H 0.884 -1.501 -0.142
H 0.874 -2.120 -1.809
S -0.307 -0.093 -1.712
S -1.560 0.604 -0.279
H 0.010 2.385 0.152
H -0.574 -2.303 -0.797
C 0.569 0.820 1.423
C -0.457 1.615 0.760
H -1.095 2.088 1.506
N 1.383 0.168 1.923
C 0.274 -1.663 -1.024
SMILES: CSSCC#N

21
C6H10F3OP
F -2.584 -1.087 -2.255
H 0.637 -0.796 -1.840
H -0.381 1.792 0.673
H 2.911 0.474 2.300
P 1.135 -0.213 0.801
O -1.545 1.613 -1.659
C -0.335 -0.363 -2.063
H -1.745 2.300 -1.016
C -1.342 -1.484 -1.971
C 0.173 -0.826 2.240
F -1.370 -2.027 -0.747
F -1.030 -2.462 -2.829
C -0.071 0.928 0.086
H -0.349 0.001 -3.089
H -0.260 -0.009 2.819
H 2.762 1.587 0.939
H -0.625 -1.476 1.885
C 2.200 1.007 1.669
H 0.829 -1.410 2.886
C -0.626 0.764 -1.123
H 1.616 1.686 2.292
SMILES: CP(C)/C=C(/O)CC(F)(F)F

21
C6H10F3OP
F 1.466 -3.369 -0.117
C 0.765 -0.616 -0.728
F 1.528 -2.150 1.655
C -1.349 2.672 -0.547
C 2.112 -2.362 0.471
H -3.433 1.064 0.984
H -2.323 3.140 -0.687
H -1.906 1.163 1.884
H -0.616 -0.911 -1.985
C -2.428 0.653 1.074
C 2.134 -1.110 -0.375
F 3.362 -2.776 0.716
H 2.689 -1.342 -1.282
O 0.275 -1.255 -1.816
H -0.909 3.039 0.381
H 0.612 0.776 0.815
H -0.710 2.956 -1.381
C 0.115 0.340 -0.045
H -2.510 -0.405 1.314
H 2.674 -0.358 0.193
P -1.547 0.849 -0.523
SMILES: CP(C)/C=C(\O)CC(F)(F)F

13
C3H7FN2
H -0.748 0.348 -1.302
C 0.559 -0.182 0.292
N 0.722 -1.064 1.189
C -0.779 0.320 -0.208
C 1.777 0.394 -0.371
H 1.986 -0.132 -1.304
H -2.026 -1.303 -0.210
H -0.888 1.355 0.115
H 2.633 0.324 0.294
N -1.868 -0.472 0.341
H -2.729 0.054 0.344
F 1.561 1.730 -0.690
H -0.199 -1.372 1.508
SMILES: N=C(CN)CF

34
C12H13BN4O4
N 1.640 -2.358 2.002
H 0.467 -2.734 -1.125
C 3.075 1.171 1.121
O -0.733 0.521 3.422
C -1.401 -0.886 -0.722
N 1.870 0.687 -0.752
O -1.887 1.627 -3.477
H -3.093 -0.519 -4.125
H 0.883 -1.087 3.419
C 1.500 -2.795 0.746
C -0.395 -1.371 0.289
H -1.191 1.846 -0.393
C 0.862 1.396 -0.237
H -0.243 2.222 -1.819
C -0.822 0.152 -1.709
C 2.027 1.949 1.606
C 0.771 -1.436 2.403
H 2.211 -3.544 0.422
O -2.532 -0.690 -3.367
C -0.256 -0.908 1.608
H -2.272 -0.471 -0.226
H 0.079 -0.283 -2.161
B -1.815 0.383 -2.915
N 0.902 2.072 0.924
H -1.723 -1.753 -1.299
O -2.144 0.586 1.698
N 2.999 0.570 -0.060
C 0.520 -2.342 -0.118
C -1.149 0.124 2.199
H 3.996 1.035 1.669
H -2.473 1.704 -4.231
H -1.371 1.190 3.700
H 2.101 2.469 2.552
C -0.403 1.469 -1.044
SMILES: O=C(O)c1cnccc1C[C@H](Cc1nccnn1)B(O)O